Computed geometry (gas phase, Å, at the energy minimum):

22
C6H10N2O4
H 1.281 3.161 -1.602
H -2.140 -2.928 0.159
H 1.634 -1.052 -0.723
H 1.093 3.531 0.103
C 1.154 -0.674 0.179
H 0.332 1.202 0.890
O -0.874 -1.512 -0.662
C 1.769 3.090 -0.629
H 1.856 -0.796 1.000
C -2.131 -2.050 -0.478
C 0.809 0.798 -0.008
O 3.142 1.168 -0.313
N -3.050 -1.057 0.205
H 2.707 3.635 -0.656
C 2.026 1.641 -0.313
H 0.230 -1.926 2.249
N -0.462 -2.035 1.517
O -4.166 -1.483 0.445
H -2.573 -2.232 -1.450
H 0.077 0.928 -0.807
C -0.079 -1.471 0.455
O -2.637 0.061 0.440
SMILES: CC(=O)CCC(=N)OC[N+](=O)[O-]

19
C5H11NO2
C -0.901 -1.000 0.816
H -0.834 1.128 0.683
O -3.162 -0.290 0.437
H 0.903 2.479 0.337
H -1.883 0.376 -1.143
C -0.434 0.274 0.128
C -2.392 -1.067 0.956
H 1.463 -0.554 -1.698
N 0.993 0.400 0.150
O -0.924 0.319 -1.209
H -0.596 -1.885 0.251
C 1.414 1.731 -0.267
H -0.452 -1.087 1.808
H 2.763 -0.469 -0.494
H 2.485 1.830 -0.103
H 1.199 1.928 -1.323
C 1.693 -0.612 -0.629
H 1.446 -1.610 -0.273
H -2.780 -1.893 1.575
SMILES: CN(C)[C@@H](O)CC=O

35
C11H20N4
H -0.836 -1.132 -1.157
H 1.185 -0.714 4.219
N -0.941 1.263 2.580
H 1.813 -2.335 -2.090
H -1.102 2.244 4.410
N 0.801 0.751 -2.411
H -0.340 0.438 5.650
N 1.877 -0.732 -0.780
H -1.824 0.610 -2.739
C 2.039 0.311 -1.807
C -0.803 0.108 4.722
C -1.252 0.138 -3.552
C 0.391 0.650 2.690
C 0.238 -0.461 3.745
H 2.547 1.156 -1.349
H -1.816 1.484 -4.989
H 1.062 1.420 3.083
H 1.038 -2.624 -0.530
C 0.904 0.177 1.411
H -1.551 -0.639 4.979
C -0.168 -1.489 -1.946
N -0.972 1.029 -4.671
H -1.520 0.628 2.040
H -1.840 -0.707 -3.911
H -0.138 -1.356 3.249
H 0.236 1.200 -1.695
C 1.356 -0.266 0.380
H -0.333 1.751 -4.362
H -0.640 -2.354 -2.418
C -1.429 1.306 3.962
H 2.672 -0.110 -2.589
C 0.049 -0.378 -2.971
C 1.166 -1.896 -1.328
H 0.652 -0.770 -3.798
H -2.517 1.299 3.973
SMILES: NC[C@@H]1CCN(C#C[C@@H]2CCCN2)CN1

16
C4H6BrF3OS
S -0.869 -0.680 1.545
H 0.951 0.409 2.653
H -0.650 0.810 3.330
F 0.026 0.645 -3.243
O -2.132 -0.140 0.985
C 0.228 -0.291 -2.322
H 1.293 -0.900 0.474
H -0.120 1.574 1.808
C 0.046 0.244 -0.913
H -0.973 0.627 -0.834
C 0.265 -0.842 0.123
C -0.077 0.675 2.416
F 1.445 -0.805 -2.513
F -0.658 -1.270 -2.541
Br 1.240 1.750 -0.665
H -0.015 -1.805 -0.304
SMILES: C[S@@](=O)C[C@@H](Br)C(F)(F)F

16
C4H6BrF3OS
H -2.939 0.179 -0.599
H -2.486 0.772 1.038
F 1.615 -2.490 -0.230
C 1.985 -1.363 0.379
H 1.677 0.737 0.316
S -0.879 1.388 -0.609
O -0.279 2.338 0.357
F 1.618 -1.464 1.664
H -0.485 -0.439 0.854
C -2.533 1.009 -0.023
F 3.311 -1.292 0.346
Br 1.942 0.077 -2.056
C -0.178 -0.229 -0.172
C 1.331 -0.137 -0.233
H -3.134 1.900 -0.182
H -0.565 -0.988 -0.850
SMILES: C[S@@](=O)C[C@H](Br)C(F)(F)F